Computed conformers (gas phase, atoms numbered as in the SMILES, hydrogens last, from a machine-learned potential, ±0.1 kcal/mol):

**C[C@@]1(S(C)(=O)=O)C[C@@H](SCc2n[nH]nc2C=O)[C@H](O)[C@H]1Br**

conformer  shape                                                                                                                                    energy above the lowest (kcal/mol)
1          C1-C2-S3-C4 -68°; C7-C8-S9-C10 -98°; C8-S9-C10-C11 46°; S9-C10-C11-N12 -93°; N14-C15-C16-O17 -178°                                       0.00
2          C1-C2-S3-C4 -66°; C7-C8-S9-C10 -176°; C8-S9-C10-C11 -104°; S9-C10-C11-N12 86°; N14-C15-C16-O17 -180°; hydrogen bond O19-H···N12 1.92 Å   0.51
3          C1-C2-S3-C4 -66°; C7-C8-S9-C10 67°; C8-S9-C10-C11 91°; S9-C10-C11-N12 -15°; N14-C15-C16-O17 -178°; hydrogen bond O19-H···N12 2.07 Å      1.49
4          C1-C2-S3-C4 52°; C7-C8-S9-C10 -162°; C8-S9-C10-C11 -155°; S9-C10-C11-N12 -101°; N14-C15-C16-O17 -177°; hydrogen bond O19-H···O17 1.90 Å  1.61
5          C1-C2-S3-C4 57°; C7-C8-S9-C10 -61°; C8-S9-C10-C11 -50°; S9-C10-C11-N12 97°; N14-C15-C16-O17 175°                                         2.44

**CCCC(=O)N(C)CC(=O)O**

conformer  shape                                                                                                                     energy above the lowest (kcal/mol)
1          C1-C2-C3-C4 -180°; C2-C3-C4-O5 7°; C3-C4-N6-C7 -11°; C4-N6-C8-C9 81°; N6-C8-C9-O10 114°; hydrogen bond O11-H···O5 1.76 Å  0.00
2          C1-C2-C3-C4 -72°; C2-C3-C4-O5 -10°; C3-C4-N6-C7 17°; C4-N6-C8-C9 -77°; N6-C8-C9-O10 -6°                                   0.25
3          C1-C2-C3-C4 73°; C2-C3-C4-O5 6°; C3-C4-N6-C7 8°; C4-N6-C8-C9 -80°; N6-C8-C9-O10 -114°; hydrogen bond O11-H···O5 1.76 Å    0.29
4          C1-C2-C3-C4 -180°; C2-C3-C4-O5 -2°; C3-C4-N6-C7 16°; C4-N6-C8-C9 -78°; N6-C8-C9-O10 -5°                                   0.31
5          C1-C2-C3-C4 -73°; C2-C3-C4-O5 -6°; C3-C4-N6-C7 -14°; C4-N6-C8-C9 81°; N6-C8-C9-O10 2°                                     0.33

**CC(=O)/C(=C\[C@@]1(F)CCCNC1)c1ccnc2ccnnc12**

conformer  shape                                                                                          energy above the lowest (kcal/mol)
1          C1-C2-C4-C5 -63°; C4-C5-C6-F7 -12°; C2-C4-C13-C14 129°; C5 on C6 equatorial; F7 on C6 axial    0.00
2          C1-C2-C4-C5 65°; C4-C5-C6-F7 14°; C2-C4-C13-C14 -127°; C5 on C6 equatorial; F7 on C6 axial     0.28
3          C1-C2-C4-C5 147°; C4-C5-C6-F7 -170°; C2-C4-C13-C14 128°; C5 on C6 equatorial; F7 on C6 axial   0.30
4          C1-C2-C4-C5 -147°; C4-C5-C6-F7 168°; C2-C4-C13-C14 -128°; C5 on C6 equatorial; F7 on C6 axial  0.32
5          C1-C2-C4-C5 152°; C4-C5-C6-F7 -175°; C2-C4-C13-C14 126°                                        4.61